**Isomers of C5H6F3NO (calculated, gas phase, 298.15 K, machine-learned potential, ±1.9 kJ/mol)**

isomer,ΔH relative to the lowest isomer listed (kJ/mol)
NC(=O)[C@H]1C[C@@H]1C(F)(F)F,0.0
FC(F)(F)ON1C=CCC1,204.2
C=CN1C[C@H]1OC(F)(F)F,190.5
C=C[C@H]1C[N@]1OC(F)(F)F,307.3
FC(F)(F)[N@]1C[C@H]1[C@H]1CO1,224.7
CC(=O)[C@H]1C[N@]1C(F)(F)F,104.8
NC[C@H]1C=C1OC(F)(F)F,284.5
FC(F)(F)[C@H]1N[C@@H]1[C@@H]1CO1,220.0